**Calculated bonds broken and formed (gas phase, 298.15 K, bond dissociation enthalpies in kJ/mol, ±2 kJ/mol)**

COc1c[nH]cn1 + Cl → CCl + Oc1c[nH]cn1: ΔH -17.2 kJ/mol
  broken: C-O in COc1c[nH]cn1 250.1, Cl-H in Cl 431.1
  formed: C-Cl in CCl 349.7, O-H in Oc1c[nH]cn1 348.7

Cc1c[nH]c(C)n1 + OO → Cc1c[nH]c(O)n1 + CO: ΔH -214.8 kJ/mol
  broken: C-C in Cc1c[nH]c(C)n1 458.3, O-O in OO 209.5
  formed: C-O in Cc1c[nH]c(O)n1 498.5, C-O in CO 384.1

Cc1c[nH]c(CO)n1 + Cl → CCl + OCc1ncc[nH]1: ΔH 47.9 kJ/mol
  broken: C-C in Cc1c[nH]c(CO)n1 458.6, Cl-H in Cl 431.1
  formed: C-Cl in CCl 349.7, C-H in OCc1ncc[nH]1 492.1